Bond lengths and angles (calculated, gas phase, atoms numbered as in the SMILES, hydrogens last)

FC(F)(F)c1cc(Br)c2c(c1)[C@@H](COC1CCCC1)C2

bond: length (Å)
- F1-C2: 1.337
- C2-F3: 1.337
- C2-F4: 1.342
- C2-C5: 1.502
- C5:C6: 1.397
- C6:C7: 1.394
- C7-Br8: 1.883
- C7:C9: 1.378
- C9:C10: 1.389
- C10:C11: 1.380
- C10-C12: 1.517
- C12-C13: 1.508
- C13-O14: 1.410
- O14-C15: 1.414
- C15-C16: 1.517
- C16-C17: 1.525
- C17-C18: 1.543
- C18-C19: 1.546
- C12-C20: 1.576
- C11:C5: 1.399
- C19-C15: 1.536
- C20-C9: 1.512

angle: value (degrees)
- F1-C2-F3: 107.4
- F1-C2-F4: 106.8
- F1-C2-C5: 111.8
- F3-C2-F4: 106.8
- F3-C2-C5: 112.2
- F4-C2-C5: 111.6
- C2-C5-C6: 118.3
- C2-C5-C11: 119.0
- C6-C5-C11: 122.7
- C5-C6-C7: 120.3
- C6-C7-Br8: 120.8
- C6-C7-C9: 117.5
- Br8-C7-C9: 121.8
- C7-C9-C10: 121.2

FC(F)(F)c1cc(CCl)ccn1

bond: length (Å)
- F1-C2: 1.333
- C2-F3: 1.332
- C2-F4: 1.339
- C2-C5: 1.511
- C5:C6: 1.386
- C6:C7: 1.392
- C7-C8: 1.495
- C8-Cl9: 1.791
- C7:C10: 1.389
- C10:C11: 1.390
- C11:N12: 1.332
- N12:C5: 1.331

angle: value (degrees)
- F1-C2-F3: 107.7
- F1-C2-F4: 107.4
- F1-C2-C5: 111.3
- F3-C2-F4: 107.5
- F3-C2-C5: 111.5
- F4-C2-C5: 111.2
- C2-C5-C6: 121.1
- C2-C5-N12: 114.4
- C6-C5-N12: 124.5
- C5-C6-C7: 118.1
- C6-C7-C8: 120.8
- C6-C7-C10: 118.1
- C8-C7-C10: 121.1
- C7-C8-Cl9: 110.5

FC(F)(F)c1cc(NCc2nccs2)cnn1

bond: length (Å)
- F1-C2: 1.342
- C2-F3: 1.330
- C2-F4: 1.331
- C2-C5: 1.512
- C5:C6: 1.389
- C6:C7: 1.390
- C7-N8: 1.355
- N8-C9: 1.437
- C9-C10: 1.499
- C10:N11: 1.301
- N11:C12: 1.375
- C12:C13: 1.359
- C13:S14: 1.714
- C7:C15: 1.412
- C15:N16: 1.319
- N16:N17: 1.337
- N17:C5: 1.325
- S14:C10: 1.722

angle: value (degrees)
- F1-C2-F3: 107.3
- F1-C2-F4: 107.3
- F1-C2-C5: 111.0
- F3-C2-F4: 107.8
- F3-C2-C5: 111.7
- F4-C2-C5: 111.5
- C2-C5-C6: 120.6
- C2-C5-N17: 113.6
- C6-C5-N17: 125.8
- C5-C6-C7: 116.3
- C6-C7-N8: 123.9
- C6-C7-C15: 115.6
- N8-C7-C15: 120.6
- C7-N8-C9: 122.2

FC(F)(F)c1cc(NN/C=C(\Cl)[C@@H]2CCCCS2)nnn1

bond: length (Å)
- F1-C2: 1.330
- C2-F3: 1.329
- C2-F4: 1.338
- C2-C5: 1.512
- C5:C6: 1.369
- C6:C7: 1.396
- C7-N8: 1.360
- N8-N9: 1.386
- N9-C10: 1.396
- C10=C11: 1.335
- C11-Cl12: 1.747
- C11-C13: 1.506
- C13-C14: 1.534
- C14-C15: 1.523
- C15-C16: 1.524
- C16-C17: 1.520
- C17-S18: 1.812
- C7:N19: 1.340
- N19:N20: 1.319
- N20:N21: 1.314
- N21:C5: 1.341
- S18-C13: 1.814

angle: value (degrees)
- F1-C2-F3: 108.1
- F1-C2-F4: 107.7
- F1-C2-C5: 111.1
- F3-C2-F4: 107.7
- F3-C2-C5: 111.3
- F4-C2-C5: 110.7
- C2-C5-C6: 121.7
- C2-C5-N21: 114.1
- C6-C5-N21: 124.1
- C5-C6-C7: 113.6
- C6-C7-N8: 123.4
- C6-C7-N19: 121.7
- N8-C7-N19: 114.9
- C7-N8-N9: 119.1

FC(F)(F)c1cc(Nc2ccnc3nncnc23)[nH]n1

bond: length (Å)
- F1-C2: 1.339
- C2-F3: 1.329
- C2-F4: 1.337
- C2-C5: 1.494
- C5:C6: 1.407
- C6:C7: 1.378
- C7-N8: 1.389
- N8-C9: 1.369
- C9:C10: 1.375
- C10:C11: 1.416
- C11:N12: 1.314
- N12:C13: 1.356
- C13:N14: 1.362
- N14:N15: 1.301
- N15:C16: 1.360
- C16:N17: 1.312
- N17:C18: 1.348
- C7:N19: 1.356
- N19:N20: 1.339
- N20:C5: 1.325
- C18:C9: 1.429
- C18:C13: 1.404

angle: value (degrees)
- F1-C2-F3: 108.0
- F1-C2-F4: 107.1
- F1-C2-C5: 110.1
- F3-C2-F4: 107.4
- F3-C2-C5: 112.3
- F4-C2-C5: 111.8
- C2-C5-C6: 127.1
- C2-C5-N20: 120.0
- C6-C5-N20: 112.9
- C5-C6-C7: 103.6
- C6-C7-N8: 132.9
- C6-C7-N19: 106.5
- N8-C7-N19: 120.6
- C7-N8-C9: 124.0

FC(F)(F)c1cc(S)c2ccnnc2c1

bond: length (Å)
- F1-C2: 1.340
- C2-F3: 1.340
- C2-F4: 1.331
- C2-C5: 1.501
- C5:C6: 1.418
- C6:C7: 1.370
- C7-S8: 1.760
- C7:C9: 1.428
- C9:C10: 1.403
- C10:C11: 1.370
- C11:N12: 1.358
- N12:N13: 1.300
- N13:C14: 1.364
- C14:C15: 1.417
- C15:C5: 1.364
- C14:C9: 1.411

angle: value (degrees)
- F1-C2-F3: 106.6
- F1-C2-F4: 107.5
- F1-C2-C5: 111.1
- F3-C2-F4: 107.6
- F3-C2-C5: 111.2
- F4-C2-C5: 112.5
- C2-C5-C6: 117.2
- C2-C5-C15: 121.1
- C6-C5-C15: 121.6
- C5-C6-C7: 120.6
- C6-C7-S8: 123.3
- C6-C7-C9: 119.2
- S8-C7-C9: 117.6
- C7-C9-C10: 124.9